Computed isomers (gas phase, 298.15 K)

C17H21N3O4 (±1.4 kJ/mol):

isomer	enthalpy above the lowest of these (kJ/mol)
O=C(O[C@@]12CCC[C@H]1[C@@H]1COCN[C@H]1N2)[C@@H]1Cc2cnccc2O1	63
O=C(O[C@@]12CCC[C@H]1[C@@H]1COCN[C@@H]1N2)[C@H]1Cc2cnccc2O1	38
O=C(O[C@@]12CCC[C@@H]1[C@H]1COCN[C@@H]1N2)[C@H]1Cc2cnccc2O1	7
O=C(O[C@@]12CCC[C@@H]1[C@@H]1COCN[C@@H]1N2)[C@H]1Cc2cnccc2O1	0

C11H13FO3 (±1 kJ/mol):

isomer	enthalpy above the lowest of these (kJ/mol)
CC(=O)[C@@H](O)[C@@H](O)Cc1ccc(F)cc1	7
CC(=O)[C@@H](O)[C@H](O)Cc1ccc(F)cc1	0

C8H12N2O (±2 kJ/mol):

isomer	enthalpy above the lowest of these (kJ/mol)
C#C[C@@H]1N[C@H]2CCN[C@H]2CO1	265
C#CCCN(C)/C=C/C(N)=O	197
c1[nH]nc2c1CCCCCO2	109
CN(C)COc1ccccn1	78
COc1cnc(C(C)C)cn1	50
COc1nccc(C(C)C)n1	18
C[C@@H](N)Oc1ccccc1N	11
CC(C)(C)c1nc(C=O)c[nH]1	0

C5H9FSi (±0.7 kJ/mol):

isomer	enthalpy above the lowest of these (kJ/mol)
F/C(=C/[SiH3])C1CC1	3
F/C(=C\[SiH3])C1CC1	0